**Electron affinities of radicals (computed, gas phase, 298.15 K, ±2 kJ/mol)**

{"radical": "[NH]CC1CCCC(C2CC2)C1", "anion": "[NH-]CC1CCCC(C2CC2)C1", "electron_affinity_kj_per_mol": 79}
{"radical": "[NH]CC1CCCC(Cc2ccccc2)C1", "anion": "[NH-]CC1CCCC(Cc2ccccc2)C1", "electron_affinity_kj_per_mol": 81}
{"radical": "[NH]CC1CCCC(N)C1", "anion": "[NH-]CC1CCCC(N)C1", "electron_affinity_kj_per_mol": 81}
{"radical": "[NH]CC1CCCC(CN)C1", "anion": "[NH-]CC1CCCC(CN)C1", "electron_affinity_kj_per_mol": 83}
{"radical": "[NH]CC1CCCC(S)C1", "anion": "[NH-]CC1CCCC(S)C1", "electron_affinity_kj_per_mol": 91}
{"radical": "[NH]C1CCCC(CN)C1", "anion": "[NH-]C1CCCC(CN)C1", "electron_affinity_kj_per_mol": 93}
{"radical": "[NH]CC1CCCC(C=O)C1", "anion": "[NH-]CC1CCCC(C=O)C1", "electron_affinity_kj_per_mol": 98}
{"radical": "[NH]CC1CCCC([N+](=O)[O-])C1", "anion": "[NH-]CC1CCCC([N+](=O)[O-])C1", "electron_affinity_kj_per_mol": 111}
{"radical": "NCC1CCC[C](C=O)C1", "anion": "NCC1CCC[C-](C=O)C1", "electron_affinity_kj_per_mol": 166}
{"radical": "NCC1CCCC([O])C1", "anion": "NCC1CCCC([O-])C1", "electron_affinity_kj_per_mol": 210}
{"radical": "NCC1CCCC([S])C1", "anion": "NCC1CCCC([S-])C1", "electron_affinity_kj_per_mol": 213}